One bond to hydrogen stretched or pressed: calculated positions (Å) and forces (eV/Å, ±0.009); atoms in the order of the SMILES, hydrogens last

| molecule | bond | relaxed length (Å) | length (Å) | force on H, away from its neighbour (eV/Å) | energy above the relaxed shape (eV) |
| --- | --- | --- | --- | --- | --- |
| COC(=O)/C=C(\CN)C1CC1 | C7–H16 | 1.091 | 1.200 | -2.583 | 0.156 |
| C#C[C@@H](c1ccccc1)P(C)C | C1–H13 | 1.062 | 0.976 | 4.368 | 0.172 |

COC(=O)/C=C(\CN)C1CC1:

atom x y z Fx Fy Fz
C1 -2.753 -1.989 2.309 -0.004 -0.019 -0.009
O2 -2.227 -1.533 1.060 -0.009 -0.011 0.000
C3 -1.174 -0.703 1.169 -0.001 -0.001 0.000
O4 -0.711 -0.373 2.238 0.011 0.013 0.003
C5 -0.690 -0.306 -0.161 -0.002 0.014 0.016
C6 0.159 0.712 -0.380 0.056 0.092 -0.062
C7 0.695 1.617 0.710 0.671 1.955 -0.937
N8 1.847 1.084 1.433 -0.032 0.098 -0.087
C9 0.682 1.001 -1.738 -0.010 -0.007 0.007
C10 1.945 0.299 -2.195 0.030 0.006 -0.015
C11 0.632 0.021 -2.867 -0.009 -0.001 -0.025
H12 -3.594 -2.624 2.057 0.002 0.000 -0.004
H13 -3.075 -1.147 2.916 -0.002 0.014 0.007
H14 -1.999 -2.551 2.854 0.004 0.007 0.002
H15 -1.071 -0.891 -0.986 0.010 0.009 0.008
H16 1.017 2.658 0.208 -0.709 -2.234 1.085
H17 -0.083 1.825 1.439 0.024 0.087 -0.022
H18 1.549 0.259 1.938 -0.027 0.001 0.011
H19 2.569 0.804 0.782 0.012 -0.007 -0.008
H20 0.629 2.047 -2.013 -0.001 0.003 0.007
H21 2.334 -0.472 -1.547 -0.001 -0.003 0.003
H22 2.687 0.879 -2.723 -0.016 -0.003 0.011
H23 0.476 0.418 -3.858 0.004 -0.001 0.007
H24 0.182 -0.943 -2.691 -0.005 -0.011 0.002

C#C[C@@H](c1ccccc1)P(C)C:

atom x y z Fx Fy Fz
C1 -1.049 1.552 2.422 2.720 -2.326 -2.540
C2 -0.303 0.885 1.748 0.000 0.005 -0.014
C3 0.608 0.137 0.895 -0.018 0.007 0.032
C4 -0.033 -1.044 0.200 -0.030 -0.014 -0.006
C5 -1.407 -1.114 -0.019 0.047 0.005 0.009
C6 -1.954 -2.187 -0.716 -0.019 0.007 0.006
C7 -1.137 -3.201 -1.198 0.008 -0.026 -0.015
C8 0.236 -3.138 -0.980 0.004 -0.046 -0.022
C9 0.783 -2.066 -0.290 0.018 0.038 0.010
P10 1.424 1.211 -0.422 0.011 0.011 -0.010
C11 -0.066 1.923 -1.217 0.016 -0.003 0.006
C12 1.942 2.648 0.593 -0.005 0.006 -0.016
H13 -1.655 2.067 2.988 -2.709 2.309 2.531
H14 1.438 -0.226 1.506 -0.001 -0.001 -0.006
H15 -2.047 -0.332 0.366 -0.009 0.003 -0.003
H16 -3.022 -2.229 -0.878 -0.008 -0.005 0.001
H17 -1.564 -4.036 -1.738 0.008 0.017 0.014
H18 0.881 -3.924 -1.348 -0.016 0.017 0.005
H19 1.853 -2.012 -0.133 -0.005 -0.003 -0.001
H20 0.260 2.696 -1.914 -0.004 0.002 -0.002
H21 -0.748 2.362 -0.487 0.000 -0.001 -0.005
H22 -0.584 1.152 -1.785 -0.007 0.003 0.006
H23 2.326 3.416 -0.079 0.002 -0.003 0.004
H24 1.119 3.060 1.177 -0.003 -0.003 0.003
H25 2.750 2.355 1.262 0.001 -0.003 0.010